A distorted molecule, calculated positions (Å) and forces (eV/Å, ±0.009). Atoms in the order of the SMILES, hydrogens last

CC[C@H]1CC[C@H]1C(C)C:

Energy above the relaxed shape: 11.055 eV

atom x y z Fx Fy Fz
C1 3.166 -0.091 0.353 0.756 2.536 -1.318
C2 1.725 -0.149 0.725 0.511 -1.682 -9.240
C3 0.995 0.292 -0.818 -2.312 -2.025 3.638
C4 0.911 -0.958 -1.914 -7.410 7.680 2.567
C5 -0.601 -1.166 -1.324 5.260 -14.568 -2.713
C6 -0.574 -0.069 -0.692 1.269 11.824 8.626
C7 -1.384 0.440 0.815 1.794 -18.549 -4.484
C8 -1.333 1.601 1.317 -3.930 9.665 2.563
C9 -2.780 -0.271 0.712 3.828 0.261 -10.830
H10 3.588 -0.594 -0.542 -1.017 -0.709 0.816
H11 3.633 -0.300 1.221 2.611 -1.455 2.525
H12 3.607 0.920 0.124 -1.164 -0.251 0.356
H13 1.227 0.366 1.375 -1.587 4.025 4.099
H14 1.364 -1.127 0.911 0.032 -1.392 -0.184
H15 1.154 1.370 -1.126 0.436 -1.437 0.269
H16 1.675 -1.475 -1.846 6.724 -5.655 0.121
H17 0.852 -0.213 -2.645 -0.076 -0.193 -2.563
H18 -0.368 -2.355 -0.496 -0.805 3.076 -1.852
H19 -1.115 -1.604 -2.110 -2.254 -0.072 -0.869
H20 -1.082 0.651 -1.149 -2.064 3.290 -2.943
H21 -0.787 -0.412 1.441 -1.040 1.862 -0.572
H22 -1.698 1.571 2.363 -0.104 0.861 -0.632
H23 -1.898 2.261 0.564 -0.645 -0.186 1.511
H24 -0.511 2.133 1.210 4.711 1.855 0.376
H25 -3.195 -0.305 1.543 -4.323 0.081 7.441
H26 -2.722 -1.440 0.302 0.091 3.218 0.871
H27 -3.339 0.431 -0.157 0.710 -2.056 2.422